Vibrations of NC[C@@]12CSCN[C@@]1(OC(=O)C1NCCCN1)CCC[C@H]2C=O, C15H26N4O3S (computed, isolated molecules, harmonic):

Harmonic vibrations (cm^-1): 6, 33, 46, 60, 84, 102, 118, 135, 144, 170, 199, 214, 215, 228, 250, 258, 261, 280, 304, 307, 322, 336, 355, 359, 379, 388, 405, 444, 456, 467, 471, 509, 535, 571, 596, 632, 670, 696, 724, 755, 765, 784, 787, 797, 815, 824, 830, 865, 868, 878, 886, 900, 904, 934, 938, 949, 972, 986, 988, 1009, 1026, 1058, 1061, 1069, 1070, 1088, 1105, 1128, 1131, 1141, 1152, 1162, 1188, 1191, 1202, 1206, 1217, 1224, 1242, 1255, 1258, 1274, 1283, 1293, 1313, 1320, 1329, 1349, 1354, 1360, 1369, 1372, 1383, 1389, 1390, 1392, 1394, 1421, 1423, 1426, 1471, 1477, 1482, 1492, 1496, 1496, 1503, 1504, 1514, 1517, 1521, 1524, 1664, 1761, 1772, 2925, 3004, 3022, 3030, 3032, 3040, 3049, 3060, 3067, 3070, 3072, 3073, 3078, 3085, 3098, 3100, 3103, 3114, 3120, 3124, 3125, 3488, 3489, 3503, 3535, 3589
Zero-point energy: 266.4 kcal/mol
Entropy at 298.15 K (vibrations below 60 cm^-1 counted as 60): 633.0 J/(mol K)
Rotational constants (GHz): 0.400, 0.160, 0.143